**Reaction energies (computed, isolated molecules, 298.15 K, ±0.02 to 0.05 eV)**

reaction	reaction enthalpy (eV)	ΔG (eV)
CP(C)C=CC#N + C -> C#N + CC=CP(C)C	0.357	0.339
CP(C)C=CC#N + [H][H] -> CP(C)CCC#N	-1.243	-0.865
CP(C)C=CC#N + Br -> CP(C)CC(Br)C#N	-0.492	-0.006
CP(C)C=CC#N + BrBr -> CP(C)C(Br)C(Br)C#N	-0.888	-0.364
CCc1cc(O)cc(C(=O)OC)c1 + ClCl -> CCc1cc(O)cc(C(=O)OC)c1Cl + Cl	-1.023	-0.989
CCc1cc(O)cc(C(=O)OC)c1 + C -> CCc1cc(C)cc(O)c1 + COC=O	0.444	0.315
CCc1cc(O)cc(C(=O)OC)c1 + O -> CCc1cc(O)cc(C(=O)O)c1 + CO	0.214	0.159
CCc1cc(O)cc(C(=O)OC)c1 + C -> CC + COC(=O)c1cc(C)cc(O)c1	0.116	0.056
Brc1ccc2c(Cc3ccccc3)c[nH]c2c1 + Cl -> Clc1ccc2c(Cc3ccccc3)c[nH]c2c1 + Br	0.051	0.047
Brc1ccc2c(Cc3ccccc3)c[nH]c2c1 + ClCl -> Clc1cc(Br)cc2[nH]cc(Cc3ccccc3)c12 + Cl	-1.253	-1.224
Brc1ccc2c(Cc3ccccc3)c[nH]c2c1 + ClCl -> Clc1ccc(Cc2c[nH]c3cc(Br)ccc23)cc1 + Cl	-1.278	-1.242
Brc1ccc2c(Cc3ccccc3)c[nH]c2c1 + O[N+](=O)[O-] -> O=[N+]([O-])c1cc2c(Cc3ccccc3)c[nH]c2cc1Br + O	-1.069	-1.004